Computed positions (Å), molecules relaxed and distorted. Atoms in the order of the SMILES, hydrogens last

N#Cc1ccc(CO[SiH2]CCl)cc1:

Relaxed:
atom x y z
N1 -2.786 -3.589 2.810
C2 -2.195 -2.952 2.045
C3 -1.464 -2.164 1.096
C4 -1.999 -0.965 0.626
C5 -1.286 -0.203 -0.290
C6 -0.038 -0.627 -0.738
C7 0.738 0.180 -1.748
O8 0.343 1.540 -1.757
Si9 1.136 2.745 -0.987
C10 1.128 2.527 0.874
Cl11 2.188 1.151 1.324
C12 0.490 -1.825 -0.263
C13 -0.214 -2.596 0.648
H14 -2.967 -0.638 0.977
H15 -1.695 0.725 -0.659
H16 0.553 -0.214 -2.749
H17 1.808 0.081 -1.543
H18 2.545 2.804 -1.417
H19 0.406 3.976 -1.330
H20 1.514 3.407 1.385
H21 0.136 2.307 1.264
H22 1.467 -2.151 -0.595
H23 0.197 -3.521 1.023

1015.4 kJ/mol higher:
atom x y z
N1 -2.743 -3.630 2.879
C2 -2.241 -3.012 1.938
C3 -1.247 -2.107 1.039
C4 -2.048 -1.043 0.625
C5 -1.236 -0.223 -0.120
C6 0.114 -0.796 -0.812
C7 0.778 -0.032 -1.666
O8 0.318 1.405 -1.763
Si9 1.092 2.890 -0.922
C10 1.337 2.531 0.850
Cl11 2.254 1.307 1.178
C12 0.473 -1.817 -0.239
C13 -0.140 -2.483 0.795
H14 -3.101 -0.654 0.915
H15 -1.773 0.699 -0.734
H16 0.565 -0.143 -2.689
H17 1.701 0.281 -1.591
H18 2.724 2.717 -1.482
H19 0.317 3.774 -1.135
H20 1.325 3.479 1.269
H21 -0.029 2.364 1.062
H22 1.496 -2.219 -0.501
H23 0.186 -3.487 0.970

C=C[C@@H](CC(C)=O)O/C=C\c1ccc(C#N)cc1:

509.2 kJ/mol higher:
atom x y z
C1 0.391 -1.597 4.214
C2 -0.406 -1.048 3.383
C3 -0.456 -1.433 1.915
C4 -1.778 -1.809 1.359
C5 -1.663 -2.096 -0.086
C6 -0.457 -2.787 -0.712
O7 -2.631 -1.633 -0.714
O8 -0.090 -0.247 1.220
C9 1.158 0.415 1.321
C10 1.589 1.210 0.454
C11 0.986 1.710 -0.844
C12 -0.210 1.414 -1.448
C13 -0.631 1.881 -2.588
C14 0.117 2.832 -3.239
C15 -0.461 3.194 -4.600
N16 -0.677 3.579 -5.589
C17 1.395 3.101 -2.841
C18 1.724 2.640 -1.578
H19 1.073 -2.492 4.111
H20 0.240 -1.339 5.448
H21 -1.175 -0.280 3.630
H22 0.412 -2.103 1.839
H23 -2.447 -1.361 1.763
H24 -1.919 -2.887 1.932
H25 -0.206 -3.837 -0.294
H26 -0.778 -3.090 -1.818
H27 0.376 -2.090 -0.765
H28 1.626 -0.038 2.190
H29 2.561 1.522 0.655
H30 -0.894 0.685 -0.809
H31 -1.631 1.575 -2.883
H32 1.865 3.728 -3.424
H33 2.851 2.902 -1.255

Relaxed:
atom x y z
C1 0.359 -1.631 4.306
C2 -0.422 -1.062 3.390
C3 -0.359 -1.396 1.934
C4 -1.676 -1.948 1.416
C5 -1.684 -2.094 -0.095
C6 -0.532 -2.830 -0.731
O7 -2.583 -1.626 -0.755
O8 -0.122 -0.223 1.140
C9 1.106 0.336 1.279
C10 1.616 1.213 0.403
C11 1.040 1.707 -0.845
C12 -0.235 1.359 -1.316
C13 -0.700 1.852 -2.525
C14 0.094 2.711 -3.288
C15 -0.389 3.218 -4.539
N16 -0.771 3.631 -5.551
C17 1.360 3.074 -2.829
C18 1.820 2.575 -1.623
H19 1.102 -2.366 4.027
H20 0.271 -1.386 5.354
H21 -1.164 -0.323 3.671
H22 0.453 -2.108 1.756
H23 -2.495 -1.286 1.692
H24 -1.849 -2.927 1.871
H25 -0.278 -3.729 -0.169
H26 -0.786 -3.083 -1.755
H27 0.342 -2.177 -0.732
H28 1.657 0.049 2.167
H29 2.595 1.595 0.658
H30 -0.868 0.705 -0.739
H31 -1.682 1.573 -2.880
H32 1.974 3.741 -3.418
H33 2.803 2.857 -1.273

N#Cc1ccc(C(=O)CCC(=O)[C@@H]2CO2)cc1:

34.8 kJ/mol higher:
atom x y z
N1 6.471 -0.670 -1.972
C2 5.358 -0.538 -1.678
C3 3.980 -0.373 -1.317
C4 3.039 -1.329 -1.708
C5 1.710 -1.161 -1.360
C6 1.308 -0.044 -0.624
C7 -0.142 0.092 -0.281
O8 -0.937 -0.754 -0.638
C9 -0.593 1.304 0.504
C10 -2.074 1.233 0.810
C11 -2.372 0.121 1.789
O12 -1.558 -0.261 2.602
C13 -3.727 -0.506 1.750
C14 -4.206 -1.072 0.483
O15 -4.728 0.157 0.979
C16 2.253 0.905 -0.237
C17 3.588 0.746 -0.582
H18 3.357 -2.191 -2.275
H19 0.964 -1.887 -1.649
H20 -0.353 2.200 -0.072
H21 -0.018 1.351 1.430
H22 -2.668 1.108 -0.092
H23 -2.373 2.050 1.222
H24 -4.058 -0.942 2.684
H25 -3.574 -0.992 -0.393
H26 -4.888 -1.911 0.523
H27 1.957 1.772 0.334
H28 4.325 1.478 -0.286

Relaxed:
atom x y z
N1 6.471 -0.670 -1.972
C2 5.358 -0.538 -1.678
C3 3.980 -0.373 -1.317
C4 3.039 -1.329 -1.708
C5 1.710 -1.161 -1.360
C6 1.308 -0.044 -0.624
C7 -0.142 0.092 -0.281
O8 -0.937 -0.754 -0.638
C9 -0.593 1.304 0.504
C10 -2.074 1.233 0.810
C11 -2.372 0.121 1.789
O12 -1.558 -0.261 2.602
C13 -3.727 -0.506 1.750
C14 -4.206 -1.072 0.483
O15 -4.728 0.157 0.979
C16 2.253 0.905 -0.237
C17 3.588 0.746 -0.582
H18 3.357 -2.191 -2.275
H19 0.964 -1.887 -1.649
H20 -0.353 2.200 -0.072
H21 -0.018 1.351 1.430
H22 -2.668 1.108 -0.092
H23 -2.413 2.161 1.277
H24 -4.058 -0.942 2.684
H25 -3.574 -0.992 -0.393
H26 -4.888 -1.911 0.523
H27 1.957 1.772 0.334
H28 4.325 1.478 -0.286

C[S@@](=O)/C=C\C=N/c1ccccc1:

45.3 kJ/mol higher:
atom x y z
C1 -4.137 -1.751 0.074
S2 -3.508 -0.652 1.355
O3 -2.785 -1.501 2.325
C4 -2.367 0.196 0.299
C5 -1.038 0.304 0.440
C6 -0.209 -0.279 1.502
N7 0.968 -0.252 1.525
C8 1.798 0.258 0.432
C9 1.778 -0.377 -0.812
C10 2.561 0.107 -1.854
C11 3.364 1.226 -1.668
C12 3.391 1.852 -0.425
C13 2.626 1.365 0.626
H14 -4.585 -1.165 -0.727
H15 -4.889 -2.373 0.552
H16 -3.313 -2.359 -0.293
H17 -2.876 0.729 -0.498
H18 -0.516 0.908 -0.293
H19 -0.715 -0.736 2.342
H20 1.159 -1.254 -0.945
H21 2.543 -0.394 -2.811
H22 3.971 1.602 -2.479
H23 4.020 2.717 -0.268
H24 2.657 1.829 1.601

Relaxed:
atom x y z
C1 -4.137 -1.751 0.074
S2 -3.508 -0.652 1.355
O3 -2.785 -1.501 2.325
C4 -2.367 0.196 0.299
C5 -1.038 0.304 0.440
C6 -0.209 -0.279 1.502
N7 1.071 -0.250 1.527
C8 1.798 0.258 0.432
C9 1.778 -0.377 -0.812
C10 2.561 0.107 -1.854
C11 3.364 1.226 -1.668
C12 3.391 1.852 -0.425
C13 2.626 1.365 0.626
H14 -4.585 -1.165 -0.727
H15 -4.889 -2.373 0.552
H16 -3.313 -2.359 -0.293
H17 -2.876 0.729 -0.498
H18 -0.516 0.908 -0.293
H19 -0.715 -0.736 2.342
H20 1.159 -1.254 -0.945
H21 2.543 -0.394 -2.811
H22 3.971 1.602 -2.479
H23 4.020 2.717 -0.268
H24 2.657 1.829 1.601